Bond strengths, calculated (isolated molecules, 298.15 K, from a machine-learned potential, ±2 kJ/mol)

ON=CC1CCNCC1

bond: radicals formed; bond dissociation enthalpy (kJ/mol)
N-O: [OH] + [N]=CC1CCNCC1; 256.9
C-C: [CH]=NO + [CH]1CCNCC1; 404.1
O-H: [O]N=CC1CCNCC1 + [H]; 352.7
C-H: ON=[C]C1CCNCC1 + [H]; 435.6
C-H: ON=C[C]1CCNCC1 + [H]; 347.6
C-H: ON=CC1[CH]CNCC1 + [H]; 423.5
C-H: ON=CC1C[CH]NCC1 + [H]; 388.7
N-H: ON=CC1CC[N]CC1 + [H]; 399.8

ON=CC1CCNCN1

N-O: [OH] + [N]=CC1CCNCN1; 258.5
C-C: [CH]=NO + [CH]1CCNCN1; 377.5
O-H: [O]N=CC1CCNCN1 + [H]; 355.3
C-H: ON=[C]C1CCNCN1 + [H]; 442.4
C-H: ON=C[C]1CCNCN1 + [H]; 316.5
C-H: ON=CC1[CH]CNCN1 + [H]; 423.5
C-H: ON=CC1C[CH]NCN1 + [H]; 387.8
N-H: ON=CC1CC[N]CN1 + [H]; 404.9
C-H: ON=CC1CCN[CH]N1 + [H]; 380.4
N-H: ON=CC1CCNC[N]1 + [H]; 402.1

ON=CC1CCNO1

N-O: [OH] + [N]=CC1CCNO1; 256.4
C-C: [CH]=NO + [CH]1CCNO1; 390.9
O-H: [O]N=CC1CCNO1 + [H]; 354.7
C-H: ON=[C]C1CCNO1 + [H]; 439.4
C-H: ON=C[C]1CCNO1 + [H]; 333.4
C-H: ON=CC1[CH]CNO1 + [H]; 418.3
C-H: ON=CC1C[CH]NO1 + [H]; 399.8
N-H: ON=CC1CC[N]O1 + [H]; 332.3

ON=CC1CCOC1

N-O: [OH] + [N]=CC1CCOC1; 258.1
C-C: [CH]=NO + [CH]1CCOC1; 396.2
O-H: [O]N=CC1CCOC1 + [H]; 352.6
C-H: ON=[C]C1CCOC1 + [H]; 437.8
C-H: ON=C[C]1CCOC1 + [H]; 345.9
C-H: ON=CC1[CH]COC1 + [H]; 412.4
C-H: ON=CC1C[CH]OC1 + [H]; 392.4
C-H: ON=CC1[CH]OCC1 + [H]; 390.0

ON=CC1CCc2cc(C(F)(F)F)c(C(O)c3nnon3)cc21

N-O: [OH] + [N]=CC1CCc2cc(C(F)(F)F)c(C(O)c3nnon3)cc21; 259.6
C-C: [CH]=NO + OC(c1nnon1)c1cc2c(cc1C(F)(F)F)CC[CH]2; 352.1
C-C: ON=CC1CCc2c[c]c(C(O)c3nnon3)cc21 + F[C](F)F; 455.5
C-F: ON=CC1CCc2cc([C](F)F)c(C(O)c3nnon3)cc21 + [F]; 501.6
C-C: ON=CC1CCc2cc(C(F)(F)F)[c]cc21 + O[CH]c1nnon1; 354.8
C-O: ON=CC1CCc2cc(C(F)(F)F)c([CH]c3nnon3)cc21 + [OH]; 313.5
C-C: O[CH]c1cc2c(cc1C(F)(F)F)CCC2C=NO + [c]1nnon1; 400.0
O-H: [O]N=CC1CCc2cc(C(F)(F)F)c(C(O)c3nnon3)cc21 + [H]; 358.3
C-H: ON=[C]C1CCc2cc(C(F)(F)F)c(C(O)c3nnon3)cc21 + [H]; 437.1
C-H: ON=C[C]1CCc2cc(C(F)(F)F)c(C(O)c3nnon3)cc21 + [H]; 320.3
C-H: ON=CC1[CH]Cc2cc(C(F)(F)F)c(C(O)c3nnon3)cc21 + [H]; 414.0
C-H: ON=CC1C[CH]c2cc(C(F)(F)F)c(C(O)c3nnon3)cc21 + [H]; 367.6
C-H: ON=CC1CCc2[c]c(C(F)(F)F)c(C(O)c3nnon3)cc21 + [H]; 477.6
C-H: ON=CC1CCc2cc(C(F)(F)F)c([C](O)c3nnon3)cc21 + [H]; 331.3
O-H: [O]C(c1nnon1)c1cc2c(cc1C(F)(F)F)CCC2C=NO + [H]; 456.0
C-H: ON=CC1CCc2cc(C(F)(F)F)c(C(O)c3nnon3)[c]c21 + [H]; 480.5

ON=CC1CNCCC1OC(F)(F)F

N-O: [OH] + [N]=CC1CNCCC1OC(F)(F)F; 260.3
C-C: [CH]=NO + FC(F)(F)OC1[CH]CNCC1; 408.5
C-O: ON=CC1[CH]CCNC1 + [O]C(F)(F)F; 418.9
C-O: [O]C1CCNCC1C=NO + F[C](F)F; 439.9
C-F: ON=CC1CNCCC1O[C](F)F + [F]; 535.9
O-H: [O]N=CC1CNCCC1OC(F)(F)F + [H]; 352.8
C-H: ON=[C]C1CNCCC1OC(F)(F)F + [H]; 438.4
C-H: ON=C[C]1CNCCC1OC(F)(F)F + [H]; 357.6
C-H: ON=CC1[CH]NCCC1OC(F)(F)F + [H]; 384.6
N-H: ON=CC1C[N]CCC1OC(F)(F)F + [H]; 401.2
C-H: ON=CC1CN[CH]CC1OC(F)(F)F + [H]; 386.0
C-H: ON=CC1CNC[CH]C1OC(F)(F)F + [H]; 423.3
C-H: ON=CC1CNCC[C]1OC(F)(F)F + [H]; 416.1

ON=CC1CNCOC1

N-O: [OH] + [N]=CC1CNCOC1; 257.0
C-C: [CH]=NO + [CH]1CNCOC1; 409.0
O-H: [O]N=CC1CNCOC1 + [H]; 356.9
C-H: ON=[C]C1CNCOC1 + [H]; 433.5
C-H: ON=C[C]1CNCOC1 + [H]; 355.7
C-H: ON=CC1[CH]NCOC1 + [H]; 398.9
N-H: ON=CC1C[N]COC1 + [H]; 415.1
C-H: ON=CC1CN[CH]OC1 + [H]; 401.8
C-H: ON=CC1[CH]OCNC1 + [H]; 401.1

ON=CC1COC1Cl

N-O: [OH] + [N]=CC1COC1Cl; 263.8
C-C: [CH]=NO + ClC1[CH]CO1; 412.2
C-Cl: ON=CC1[CH]OC1 + [Cl]; 351.3
O-H: [O]N=CC1COC1Cl + [H]; 357.4
C-H: ON=[C]C1COC1Cl + [H]; 440.6
C-H: ON=C[C]1COC1Cl + [H]; 364.3
C-H: ON=CC1[CH]OC1Cl + [H]; 413.0
C-H: ON=CC1CO[C]1Cl + [H]; 399.0